Calculated conformers of N[C@H](O)Cc1ccco1 (gas phase, atoms numbered as in the SMILES, hydrogens last, machine-learned potential, ±0.4 kJ/mol)

| conformer | shape | energy above the lowest (kJ/mol) |
| --- | --- | --- |
| 1 | H10-N1-C2-O3 69°; N1-C2-O3-H13 -78°; N1-C2-C4-C5 59°; C2-C4-C5-C6 -108° | 0.0 |
| 2 | H10-N1-C2-O3 57°; N1-C2-O3-H13 -171°; N1-C2-C4-C5 180°; C2-C4-C5-C6 -101° | 1.7 |
| 3 | H10-N1-C2-O3 165°; N1-C2-O3-H13 -39°; N1-C2-C4-C5 -71°; C2-C4-C5-C6 -106° | 4.4 |
| 4 | H10-N1-C2-O3 78°; N1-C2-O3-H13 36°; N1-C2-C4-C5 50°; C2-C4-C5-C6 81° | 7.9 |
| 5 | H10-N1-C2-O3 62°; N1-C2-O3-H13 173°; N1-C2-C4-C5 56°; C2-C4-C5-C6 45° | 11.3 |